Torsional energies (calculated, gas phase, the rest relaxed at each angle, atoms numbered as in the SMILES, hydrogens last, ±0.004 eV)

FC(F)C1CCCCC1:

F1-C2-C4-C5 angle (degrees)	relative energy (eV)
-165	0.017
-150	0.074
-135	0.141
-120	0.175
-105	0.136
-90	0.072
-75	0.021
-60	0.011
-45	0.035
-30	0.105
-15	0.186
0	0.233
15	0.186
30	0.105
45	0.035
60	0.011
75	0.021
90	0.072
105	0.136
120	0.175
135	0.141
150	0.074
165	0.017
180	0.000

C#C[C@H]1CC[C@@H](CC#N)CC1:

C5-C6-C7-C8 angle (degrees)	relative energy (eV)
-165	0.000
-150	0.049
-135	0.120
-120	0.171
-105	0.168
-90	0.113
-75	0.045
-60	0.007
-45	0.019
-30	0.079
-15	0.159
0	0.217
15	0.213
30	0.150
45	0.071
60	0.022
75	0.024
90	0.072
105	0.140
120	0.191
135	0.190
150	0.132
165	0.053
180	0.000

N[C@@H]1C=CC=CC1=O:

H9-N1-C2-C3 angle (degrees)	relative energy (eV)
-165	0.017
-150	0.043
-135	0.065
-120	0.068
-105	0.057
-90	0.046
-75	0.047
-60	0.067
-45	0.107
-30	0.158
-15	0.207
0	0.227
15	0.229
30	0.216
45	0.205
60	0.217
75	0.178
90	0.161
105	0.142
120	0.114
135	0.074
150	0.032
165	0.005
180	0.000